**Interaction energies (computed, gas phase, molecules kept rigid in the shapes that they have in contact, zero with the same shapes far apart, ±0.4 kJ/mol)**

C#C and C1=CCC=C1, C···C

| distance (Å) | interaction energy (kJ/mol) |
| --- | --- |
| 3.10 | -5 |
| 3.30 | -11 |
| 3.50 | -12 |
| 3.70 | -11 |
| 3.90 | -10 |
| 4.20 | -8 |
| 4.50 | -6 |
| 5.00 | -3 |
| 5.50 | -2 |
| 6.50 | -1 |
| 7.50 | 0 |
| 9.50 | 0 |

C/N=C(/C)SC and Clc1ccccc1, S···C

| distance (Å) | interaction energy (kJ/mol) |
| --- | --- |
| 3.34 | -10 |
| 3.54 | -19 |
| 3.74 | -22 |
| 3.94 | -20 |
| 4.14 | -18 |
| 4.44 | -14 |
| 4.74 | -10 |
| 5.24 | -6 |
| 5.74 | -4 |
| 6.74 | -1 |
| 7.74 | -1 |
| 9.74 | 0 |